Enthalpies of isomers of C5H8OSi (calculated, gas phase, 298.15 K, machine-learned potential, ±0.7 kJ/mol)

isomer: enthalpy above the lowest of these (kJ/mol)
C#C/C=C(\O)C[SiH3]: 0
C#C/C=C(/O)C[SiH3]: 10